Computed electron affinities of radicals (isolated molecules, 298.15 K, ±0.03 eV)

{"radical": "O=C(O)c1cccc([N]c2cccc(OC(=O)n3cnnn3)c2)c1", "anion": "O=C(O)c1cccc([N-]c2cccc(OC(=O)n3cnnn3)c2)c1", "electron_affinity_ev": 2.758}
{"radical": "[O]C(=O)c1cccc(Nc2cccc(OC(=O)n3cnnn3)c2)c1", "anion": "O=C([O-])c1cccc(Nc2cccc(OC(=O)n3cnnn3)c2)c1", "electron_affinity_ev": 3.890}